**Electron affinities of radicals (computed, gas phase, 298.15 K, ±0.4 kcal/mol)**

radical: anion, electron affinity (kcal/mol)
- Fc1ccc(C[S])cc1: Fc1ccc(C[S-])cc1, 53.8
- N#Cc1ccc(C[S])cc1: N#Cc1ccc(C[S-])cc1, 61.0
- O=[N+]([O-])c1ccc(C[S])cc1: O=[N+]([O-])c1ccc(C[S-])cc1, 62.3
- [O]B(O)CS: [O-]B(O)CS, 78.6
- OB(O)C[S]: OB(O)C[S-], 55.1
- [S]CC1CCC1: [S-]CC1CCC1, 47.3
- [S]CC1CO1: [S-]CC1CO1, 53.0
- [S]CCCl: [S-]CCCl, 56.8
- [S]CCl: [S-]CCl, 60.4
- [S]COc1ccccc1: [S-]COc1ccccc1, 58.2
- [S]CS: [S-]CS, 54.6
- [S]Cc1ccncc1: [S-]Cc1ccncc1, 56.9
- [SiH3]C[S]: [SiH3]C[S-], 50.2